## Geometry and vibrations (computed, gas phase, Å, at the energy minimum)

### CC(=O)Oc1ccc2ccc(C(=O)O)nc2c1, C12H9NO4

Frequencies (harmonic, cm-1): 30, 54, 66, 83, 91, 98, 155, 171, 252, 275, 315, 320, 349, 420, 437, 485, 496, 548, 558, 595, 599, 635, 644, 670, 740, 745, 764, 783, 792, 806, 837, 877, 889, 926, 972, 975, 992, 1005, 1029, 1071, 1121, 1151, 1158, 1194, 1223, 1244, 1262, 1290, 1323, 1371, 1409, 1414, 1426, 1474, 1480, 1488, 1488, 1551, 1620, 1640, 1675, 1826, 1834, 3067, 3144, 3186, 3187, 3189, 3219, 3223, 3229, 3609
Zero-point energy: 504.0 kJ/mol
Entropy at 298.15 K (vibrations below 60 cm^-1 counted as 60): 505.6 J/(mol K)
Rotational constants (GHz): 1.264, 0.218, 0.192

26
CC(=O)Oc1ccc2ccc(C(=O)O)nc2c1 C12H9NO4
C 2.98 2.21 -0.16
H 4.47 3.66 0.22
C -3.81 -1.74 1.82
C -0.73 -0.52 0.29
O 2.32 2.83 -0.94
O -4.85 -2.28 1.57
H -3.97 -2.23 -0.83
C -2.08 -1.44 -1.50
C 0.45 0.12 0.74
H -2.56 -0.98 2.97
C 0.15 -0.46 -1.99
O -3.44 -1.39 3.06
H 5.08 2.01 -0.05
N -1.69 -0.83 1.20
C 4.29 2.61 0.42
C 1.29 0.16 -1.54
H 2.08 0.43 -2.22
C -0.89 -0.81 -1.09
H -2.22 -1.68 -2.55
H 4.32 2.41 1.49
H 0.03 -0.68 -3.04
C -3.04 -1.75 -0.58
C -2.78 -1.42 0.77
H 0.57 0.34 1.79
C 1.42 0.44 -0.16
O 2.60 0.98 0.32

### CC(=O)Oc1ccc2ccc(C(C)=O)cc2n1, C13H11NO3

Frequencies (harmonic, cm-1): 28, 45, 59, 83, 87, 91, 154, 168, 175, 232, 283, 303, 324, 348, 412, 432, 483, 490, 504, 525, 591, 594, 619, 639, 653, 678, 702, 773, 792, 802, 826, 863, 917, 920, 957, 973, 986, 1000, 1002, 1037, 1048, 1072, 1087, 1143, 1158, 1220, 1233, 1252, 1268, 1294, 1333, 1382, 1400, 1410, 1419, 1463, 1479, 1480, 1484, 1487, 1488, 1544, 1620, 1650, 1669, 1744, 1823, 3049, 3068, 3120, 3143, 3167, 3181, 3185, 3189, 3211, 3216, 3230
Zero-point energy: 562.0 kJ/mol
Entropy at 298.15 K (vibrations below 60 cm^-1 counted as 60): 519.7 J/(mol K)
Rotational constants (GHz): 1.233, 0.219, 0.192

28
CC(=O)Oc1ccc2ccc(C(C)=O)cc2n1 C13H11NO3
C -2.94 0.91 0.83
H 0.33 1.62 1.50
C -0.89 3.12 3.25
H 4.42 -1.92 -3.06
C 4.33 -2.38 -2.08
H -3.62 -0.45 -0.66
C -0.55 1.18 1.05
C -1.82 1.51 1.46
O 2.27 -3.30 -1.25
H -3.93 1.19 1.18
C -2.07 2.48 2.56
H -0.29 3.68 2.54
H -0.25 2.35 3.69
C 0.06 -1.56 -2.01
C -0.35 0.25 0.00
C -1.47 -0.34 -0.62
H 4.93 -1.80 -1.39
C 1.10 -0.89 -1.32
O -3.21 2.75 2.90
H -1.25 3.78 4.03
O 2.41 -1.09 -1.71
C -2.77 0.01 -0.18
C 2.91 -2.36 -1.64
N 0.94 -0.04 -0.36
H 0.30 -2.26 -2.79
H -2.06 -1.75 -2.15
H 4.69 -3.40 -2.11
C -1.22 -1.27 -1.66

### CC(=O)Oc1ccc2ccc(C(N)=O)nc2c1, C12H10N2O3

Frequencies (harmonic, cm-1): 29, 48, 57, 84, 86, 92, 157, 168, 248, 275, 283, 314, 320, 349, 421, 431, 483, 491, 522, 552, 587, 597, 626, 638, 652, 669, 708, 764, 777, 791, 801, 836, 878, 888, 925, 969, 973, 990, 1007, 1028, 1071, 1099, 1122, 1156, 1178, 1194, 1225, 1248, 1269, 1316, 1368, 1400, 1410, 1419, 1469, 1480, 1487, 1488, 1549, 1599, 1616, 1642, 1675, 1764, 1824, 3067, 3143, 3185, 3185, 3187, 3218, 3219, 3230, 3598, 3748
Zero-point energy: 534.5 kJ/mol
Entropy at 298.15 K (vibrations below 60 cm^-1 counted as 60): 515.1 J/(mol K)
Rotational constants (GHz): 1.268, 0.218, 0.192

27
CC(=O)Oc1ccc2ccc(C(N)=O)nc2c1 C12H10N2O3
H -4.12 -1.76 0.12
O 2.82 0.80 0.47
H 5.20 1.61 1.28
H -3.09 -1.58 -4.43
C 4.61 2.30 0.68
H 1.16 0.17 -1.42
C -2.39 -1.06 1.20
C 1.00 0.25 1.99
C -0.26 -0.22 2.17
H -1.69 -1.01 -3.54
O 2.38 2.80 1.44
H 4.85 3.32 0.95
C -3.29 -1.56 -2.41
H 4.85 2.12 -0.36
H -2.82 -1.17 2.19
N -2.63 -1.36 -3.57
O -4.43 -1.99 -2.32
C -1.08 -0.57 1.07
C 0.76 0.06 -0.42
N -1.27 -0.76 -1.35
C 3.16 2.05 0.92
C -0.55 -0.43 -0.24
H 1.63 0.53 2.82
C -3.11 -1.38 0.08
H -0.66 -0.33 3.17
C 1.50 0.39 0.67
C -2.50 -1.21 -1.18